# Computed enthalpies of isomers (gas phase, 298.15 K, machine-learned potential, ±0.2 kcal/mol)

## C10H13ClNP

| isomer | ΔH relative to the lowest isomer listed (kcal/mol) |
| --- | --- |
| Cc1ncc(/C=C/P(C)C)cc1Cl | 0.0 |
| Cc1ncc(/C=C\P(C)C)cc1Cl | 2.2 |

## C14H14FN3S3

| isomer | ΔH relative to the lowest isomer listed (kcal/mol) |
| --- | --- |
| Fc1ncc2nccc(S[C@]34CCC[C@H]3CSCS4)c2n1 | 0.0 |
| Fc1ncc2nccc(S[C@]34CCC[C@@H]3CSCS4)c2n1 | 0.1 |

## C5H9NO6S2

| isomer | ΔH relative to the lowest isomer listed (kcal/mol) |
| --- | --- |
| CS(=O)(=O)/C=N/OC(=O)CS(C)(=O)=O | 0.0 |
| CS(=O)(=O)/C=N\OC(=O)CS(C)(=O)=O | 0.6 |